Torsional energies, calculated (gas phase, the rest relaxed at each angle, atoms numbered as in the SMILES, hydrogens last, machine-learned potential, ±0.1 kcal/mol)

CC=C=C[Si](C)(C)C:

C3-C4-Si5-C6 angle (degrees): energy (kcal/mol)
-165: 0.6
-150: 0.4
-135: 0.1
-120: 0.0
-105: 0.1
-90: 0.4
-75: 0.6
-60: 0.7
-45: 0.6
-30: 0.4
-15: 0.1
0: 0.0
15: 0.1
30: 0.4
45: 0.6
60: 0.7
75: 0.6
90: 0.4
105: 0.1
120: 0.0
135: 0.1
150: 0.4
165: 0.6
180: 0.7

O=c1cc(Oc2ccccc2)oc2ccccc12:

C3-C4-O5-C6 angle (degrees): energy (kcal/mol)
-165: 1.6
-150: 1.3
-135: 1.2
-120: 1.3
-105: 1.8
-90: 2.3
-75: 2.5
-60: 2.3
-45: 1.6
-30: 0.8
-15: 0.2
0: 0.0
15: 0.2
30: 0.8
45: 1.6
60: 2.3
75: 2.5
90: 2.3
105: 1.8
120: 1.3
135: 1.2
150: 1.3
165: 1.6
180: 1.9

O=c1cc(Oc2ccccc2)[nH]c(=O)[nH]1:

-165: 2.8
-150: 2.7
-135: 2.7
-120: 2.9
-105: 3.2
-90: 3.5
-75: 3.4
-60: 2.9
-45: 2.0
-30: 1.0
-15: 0.3
0: 0.0
15: 0.3
30: 1.0
45: 2.0
60: 2.9
75: 3.4
90: 3.5
105: 3.2
120: 2.9
135: 2.7
150: 2.7
165: 2.8
180: 2.9

N#Cc1ccc(CC=O)cc1:

C6-C7-C8-O9 angle (degrees): energy (kcal/mol)
-165: 0.7
-150: 0.4
-135: 0.1
-120: 0.0
-105: 0.1
-90: 0.4
-75: 0.9
-60: 1.2
-45: 1.1
-30: 0.7
-15: 0.3
0: 0.3
15: 0.3
30: 0.7
45: 1.1
60: 1.2
75: 0.9
90: 0.4
105: 0.1
120: 0.0
135: 0.1
150: 0.4
165: 0.7
180: 0.9

C=C/C=C/C(=O)Br:

C3-C4-C5-O6 angle (degrees): energy (kcal/mol)
-165: 0.3
-150: 1.1
-135: 2.4
-120: 4.2
-105: 6.0
-90: 6.6
-75: 5.5
-60: 3.9
-45: 2.4
-30: 1.2
-15: 0.5
0: 0.3
15: 0.5
30: 1.2
45: 2.4
60: 3.9
75: 5.5
90: 6.6
105: 6.0
120: 4.2
135: 2.4
150: 1.1
165: 0.3
180: 0.0

N/N=C/CF:

N2-C3-C4-F5 angle (degrees): energy (kcal/mol)
-165: 1.5
-150: 0.8
-135: 0.2
-120: 0.0
-105: 0.3
-90: 1.0
-75: 2.1
-60: 3.1
-45: 3.7
-30: 3.6
-15: 3.4
0: 3.3
15: 3.4
30: 3.6
45: 3.7
60: 3.1
75: 2.1
90: 1.0
105: 0.3
120: 0.0
135: 0.2
150: 0.8
165: 1.5
180: 1.9